Reaction energies (calculated, gas phase, 298.15 K, machine-learned potential, ±0.05 eV):

| reaction | type | ΔH (eV) |
| --- | --- | --- |
| Oc1ncc(CCCC2COCC3CCOCC23)[nH]1 + ClCl -> Oc1ncc(CC(Cl)CC2COCC3CCOCC32)[nH]1 + Cl | chlorination of a saturated carbon | -1.422 |
| Oc1ncc(CCCC2COCC3CCOCC23)[nH]1 + O[N+](=O)[O-] -> O=[N+]([O-])c1nc(O)[nH]c1CCCC1COCC2CCOCC12 + O | nitration of the aromatic ring with nitric acid | -1.233 |
| Oc1ncc(CCCC2COCC3CCOCC23)[nH]1 + C -> CCCC1COCC2CCOCC12 + Cc1cnc(O)[nH]1 | exchange of groups with methane | 0.309 |
| Oc1ncc(CCCC2COCC3CCOCC23)[nH]1 + ClCl -> Oc1ncc(CCCC2COCC3C(Cl)COCC23)[nH]1 + Cl | chlorination of a saturated carbon | -1.284 |
| Oc1ncc(CCCC2COCC3CCOCC23)[nH]1 + ClCl -> Oc1nc(Cl)c(CCCC2COCC3CCOCC23)[nH]1 + Cl | chlorination of the aromatic ring | -1.012 |
| Oc1ncc(CCCC2COCC3CCOCC23)[nH]1 + C -> CC1COCC2CCOCC12 + CCCc1cnc(O)[nH]1 | exchange of groups with methane | 0.042 |